# Calculated bond dissociation enthalpies (gas phase, 298.15 K, machine-learned potential, ±0.4 kcal/mol)

## Nc1coc(F)n1

| bond | radicals formed | bond dissociation enthalpy (kcal/mol) |
| --- | --- | --- |
| C-F | Nc1co[c]n1 + [F] | 131.7 |
| C-H | Nc1[c]oc(F)n1 + [H] | 115.5 |
| C-N | [NH2] + Fc1n[c]co1 | 111.2 |
| N-H | [NH]c1coc(F)n1 + [H] | 87.0 |

## Nc1coc(N)n1

| bond | radicals formed | bond dissociation enthalpy (kcal/mol) |
| --- | --- | --- |
| C-N | Nc1co[c]n1 + [NH2] | 115.2 |
| C-H | Nc1[c]oc(N)n1 + [H] | 111.0 |
| C-N | [NH2] + Nc1n[c]co1 | 110.0 |
| N-H | [NH]c1coc(N)n1 + [H] | 84.5 |
| N-H | [NH]c1nc(N)co1 + [H] | 83.5 |

## Nc1coc(O)n1

| bond | radicals formed | bond dissociation enthalpy (kcal/mol) |
| --- | --- | --- |
| C-O | Nc1co[c]n1 + [OH] | 121.8 |
| C-H | Nc1[c]oc(O)n1 + [H] | 113.7 |
| C-N | [NH2] + Oc1n[c]co1 | 110.5 |
| N-H | [NH]c1coc(O)n1 + [H] | 85.4 |
| O-H | Nc1coc([O])n1 + [H] | 69.5 |

## Nc1coc(S)n1

| bond | radicals formed | bond dissociation enthalpy (kcal/mol) |
| --- | --- | --- |
| C-H | Nc1[c]oc(S)n1 + [H] | 114.0 |
| C-N | [NH2] + Sc1n[c]co1 | 110.3 |
| C-S | Nc1co[c]n1 + [SH] | 93.8 |
| N-H | [NH]c1coc(S)n1 + [H] | 86.6 |
| S-H | Nc1coc([S])n1 + [H] | 75.7 |

## Nc1cocn1

| bond | radicals formed | bond dissociation enthalpy (kcal/mol) |
| --- | --- | --- |
| C-H | Nc1co[c]n1 + [H] | 118.9 |
| C-H | Nc1[c]ocn1 + [H] | 117.5 |
| C-N | [NH2] + [c]1cocn1 | 110.1 |
| N-H | [NH]c1cocn1 + [H] | 87.8 |

## Nc1nc(-c2ccccc2)co1

| bond | radicals formed | bond dissociation enthalpy (kcal/mol) |
| --- | --- | --- |
| C-C | Nc1n[c]co1 + [c]1ccccc1 | 126.0 |
| C-H | Nc1nc(-c2ccccc2)[c]o1 + [H] | 121.4 |
| C-N | [NH2] + [c]1nc(-c2ccccc2)co1 | 115.4 |
| C-H | Nc1nc(-c2cc[c]cc2)co1 + [H] | 112.9 |
| C-H | Nc1nc(-c2c[c]ccc2)co1 + [H] | 112.6 |
| C-H | Nc1nc(-c2[c]cccc2)co1 + [H] | 112.3 |
| N-H | [NH]c1nc(-c2ccccc2)co1 + [H] | 88.0 |

## Nc1nc(Br)co1

| bond | radicals formed | bond dissociation enthalpy (kcal/mol) |
| --- | --- | --- |
| C-H | Nc1nc(Br)[c]o1 + [H] | 123.6 |
| C-N | [NH2] + Brc1co[c]n1 | 116.3 |
| N-H | [NH]c1nc(Br)co1 + [H] | 88.5 |
| C-Br | Nc1n[c]co1 + [Br] | 85.5 |

## Nc1nc(C(=O)O)co1

| bond | radicals formed | bond dissociation enthalpy (kcal/mol) |
| --- | --- | --- |
| C-H | Nc1nc(C(=O)O)[c]o1 + [H] | 123.7 |
| C-N | [NH2] + O=C(O)c1co[c]n1 | 117.3 |
| C-C | Nc1n[c]co1 + O=[C]O | 112.3 |
| O-H | Nc1nc(C([O])=O)co1 + [H] | 111.1 |
| C-O | Nc1nc([C]=O)co1 + [OH] | 110.0 |
| N-H | [NH]c1nc(C(=O)O)co1 + [H] | 91.3 |